Proton affinities, computed (gas phase, 298.15 K, from a machine-learned potential, ±0.02 eV):

COCc1ccnc(O)c1:

ion formed	atom	proton affinity (eV)
COCc1cc[nH+]c(O)c1	N	9.738
C[OH+]Cc1ccnc(O)c1	O	8.309
COCc1ccnc([OH2+])c1	O	7.853

CP(C)c1cscn1:

ion formed	atom	proton affinity (eV)
C[PH+](C)c1cscn1	P	9.855
CP(C)c1csc[nH+]1	N	9.545

C#Cc1cc2nc([N+](=O)[O-])nnc2cc1CCc1ccc(O)nn1:

ion formed	atom	proton affinity (eV)
C#Cc1cc2nc([N+](=O)[O-])nnc2cc1CCc1ccc(O)n[nH+]1	N	9.571
C#Cc1cc2nc([N+](=O)[O-])nnc2cc1CCc1ccc(O)[nH+]n1	N	9.400
C#Cc1cc2nc([N+](=O)[O-])[nH+]nc2cc1CCc1ccc(O)nn1	N	9.324
C#Cc1cc2nc([N+](=O)[O-])n[nH+]c2cc1CCc1ccc(O)nn1	N	9.120
C#Cc1cc2[nH+]c([N+](=O)[O-])nnc2cc1CCc1ccc(O)nn1	N	8.927

CCc1csc(C=O)n1:

ion formed	atom	proton affinity (eV)
CCc1csc(C=O)[nH+]1	N	9.291
CCc1csc(C=[OH+])n1	O	8.684

CSCC(=O)c1cccc(Cc2ccccc2)c1:

ion formed	atom	proton affinity (eV)
CSCC(=[OH+])c1cccc(Cc2ccccc2)c1	O	9.336
C[SH+]CC(=O)c1cccc(Cc2ccccc2)c1	S	8.985

CC(C)C1CC(Br)C(=O)O1:

ion formed	atom	proton affinity (eV)
CC(C)C1CC(Br)C(=[OH+])O1	O	8.688
CC(C)C1CC(Br)C(=O)[OH+]1	O	7.877